# Conformers (calculated, isolated molecules, atoms numbered as in the SMILES, hydrogens last, machine-learned potential, ±0.4 kJ/mol)

## C1CCC[C@@H]2OCC[C@H]2CC1

conformer: shape | relative energy (kJ/mol)
1: differs in other angles | 0.00
2: differs in other angles | 6.49
3: differs in other angles | 26.56

## C=CC[C@@H](O)/C=C/C(=O)C(=O)OC

1: C1-C2-C3-C4 -105°; C2-C3-C4-O5 60°; C3-C4-O5-H20 -43°; C3-C4-C6-C7 108°; C6-C7-C8-O9 6° | 0.00
2: C1-C2-C3-C4 14°; C2-C3-C4-O5 64°; C3-C4-O5-H20 -46°; C3-C4-C6-C7 -119°; C6-C7-C8-O9 0° | 1.90
3: C1-C2-C3-C4 -122°; C2-C3-C4-O5 -62°; C3-C4-O5-H20 -179°; C3-C4-C6-C7 -113°; C6-C7-C8-O9 4° | 2.33
4: C1-C2-C3-C4 102°; C2-C3-C4-O5 -61°; C3-C4-O5-H20 45°; C3-C4-C6-C7 110°; C6-C7-C8-O9 4° | 2.80
5: C1-C2-C3-C4 123°; C2-C3-C4-O5 61°; C3-C4-O5-H20 63°; C3-C4-C6-C7 -128°; C6-C7-C8-O9 -1° | 3.70

## C=C[C@@H](O/C=C/CC#N)[N+](=O)[O-]

1: C1-C2-C3-O4 135°; C2-C3-O4-C5 -173°; C3-O4-C5-C6 -4°; C5-C6-C7-C8 -3°; C2-C3-N10-O11 97° | 0.00
2: C1-C2-C3-O4 135°; C2-C3-O4-C5 -172°; C3-O4-C5-C6 -3°; C5-C6-C7-C8 -119°; C2-C3-N10-O11 -83° | 1.62
3: C1-C2-C3-O4 139°; C2-C3-O4-C5 -170°; C3-O4-C5-C6 -153°; C5-C6-C7-C8 0°; C2-C3-N10-O11 87° | 4.96
4: C1-C2-C3-O4 135°; C2-C3-O4-C5 -171°; C3-O4-C5-C6 -4°; C5-C6-C7-C8 121°; C2-C3-N10-O11 -83° | 5.05
5: C1-C2-C3-O4 136°; C2-C3-O4-C5 -173°; C3-O4-C5-C6 -171°; C5-C6-C7-C8 121°; C2-C3-N10-O11 88° | 8.86

## N#CCCC(=O)[C@@H](O)CO

1: C2-C3-C4-C5 179°; C3-C4-C5-O6 9°; C4-C5-C7-O8 -171°; C5-C7-O8-H16 -12°; C5-C7-C9-O10 -54°; hydrogen bond O8-H···O6 2.00 Å | 0.00
2: C2-C3-C4-C5 70°; C3-C4-C5-O6 19°; C4-C5-C7-O8 -171°; C5-C7-O8-H16 -13°; C5-C7-C9-O10 -54°; hydrogen bond O8-H···O6 2.01 Å | 0.69
3: C2-C3-C4-C5 -72°; C3-C4-C5-O6 4°; C4-C5-C7-O8 -170°; C5-C7-O8-H16 -13°; C5-C7-C9-O10 -53°; hydrogen bond O8-H···O6 2.00 Å | 6.27
4: C2-C3-C4-C5 180°; C3-C4-C5-O6 4°; C4-C5-C7-O8 176°; C5-C7-O8-H16 4°; C5-C7-C9-O10 -175°; hydrogen bond O8-H···O6 2.00 Å | 7.17
5: C2-C3-C4-C5 -178°; C3-C4-C5-O6 4°; C4-C5-C7-O8 60°; C5-C7-O8-H16 87°; C5-C7-C9-O10 -68°; hydrogen bond O8-H···O10 2.21 Å; hydrogen bond O10-H···O6 2.24 Å | 8.99

## CS[C@@H]1C[C@@H](N)C[C@@]1(F)C(C)C

1: C1-S2-C3-C4 49°; C4-C5-N6-H20 -67°; C7-C8-C10-C11 -54° | 0.00
2: C1-S2-C3-C4 -82°; C4-C5-N6-H20 -68°; C7-C8-C10-C11 -53° | 2.23
3: C1-S2-C3-C4 58°; C4-C5-N6-H20 -177°; C7-C8-C10-C11 -55° | 8.24
4: C1-S2-C3-C4 -74°; C4-C5-N6-H20 51°; C7-C8-C10-C11 -178° | 9.80
5: C1-S2-C3-C4 -148°; C4-C5-N6-H20 54°; C7-C8-C10-C11 -62° | 10.77

## CS[C@@H]1C[C@@H](N)C[C@]1(F)C(C)C

1: C1-S2-C3-C4 -69°; C4-C5-N6-H20 -177°; C7-C8-C10-C11 58° | 0.00
2: C1-S2-C3-C4 -72°; C4-C5-N6-H20 -177°; C7-C8-C10-C11 58° | 4.45
3: C1-S2-C3-C4 42°; C4-C5-N6-H20 -178°; C7-C8-C10-C11 180° | 6.72
4: C1-S2-C3-C4 -72°; C4-C5-N6-H20 66°; C7-C8-C10-C11 -44° | 10.64
5: C1-S2-C3-C4 -79°; C4-C5-N6-H20 171°; C7-C8-C10-C11 62° | 10.88